Geometry and vibrations, calculated (isolated molecules, Å, at the energy minimum)

C=C[C@H](O/C=C\c1ccc(OC)cc1)C(C)=O, C14H16O3

33
C14H16O3
C 3.4137 1.7633 1.0506
C 4.0155 0.8178 0.3339
C 3.3296 -0.0258 -0.6968
O 1.9712 0.3544 -0.7925
C 1.3352 -0.1188 -1.9024
C 0.0051 -0.2376 -1.9969
C -1.0255 0.0364 -0.9982
C -2.3612 -0.1409 -1.3607
C -3.4078 0.0907 -0.4724
C -3.1214 0.5101 0.8227
O -4.0564 0.7679 1.7745
C -5.4097 0.5915 1.4052
C -1.7918 0.6918 1.2086
C -0.7622 0.4622 0.3157
C 3.4829 -1.4969 -0.2866
C 2.3757 -2.0961 0.5305
O 4.4907 -2.0908 -0.5937
H 2.3694 1.9978 0.9063
H 3.9665 2.3296 1.7851
H 5.0637 0.5871 0.4763
H 3.8296 0.0887 -1.6640
H 1.9806 -0.3702 -2.7365
H -0.3479 -0.5800 -2.9609
H -2.5950 -0.4681 -2.3658
H -4.4242 -0.0573 -0.8024
H -5.6844 1.2558 0.5840
H -5.9944 0.8409 2.2839
H -5.6086 -0.4422 1.1167
H -1.5886 1.0185 2.2186
H 0.2571 0.6131 0.6334
H 1.4625 -2.1527 -0.0627
H 2.6702 -3.0865 0.8619
H 2.1599 -1.4537 1.3845

Frequencies (harmonic, cm-1): 13, 33, 49, 53, 70, 101, 103, 145, 160, 164, 208, 225, 249, 280, 306, 322, 335, 415, 423, 463, 488, 505, 525, 557, 576, 591, 640, 660, 710, 730, 769, 797, 823, 824, 848, 853, 930, 952, 954, 961, 986, 1008, 1017, 1025, 1031, 1056, 1082, 1109, 1133, 1177, 1183, 1200, 1213, 1230, 1255, 1271, 1274, 1302, 1316, 1338, 1345, 1358, 1396, 1445, 1448, 1457, 1468, 1479, 1480, 1506, 1518, 1554, 1618, 1660, 1691, 1707, 1777, 3021, 3027, 3045, 3089, 3116, 3155, 3158, 3160, 3167, 3173, 3182, 3184, 3199, 3220, 3234, 3256
Zero-point energy: 7.334 eV
Entropy at 298.15 K (vibrations below 60 cm^-1 counted as 60): 559.0 J/(mol K)
Rotational constants (GHz): 1.033, 0.199, 0.189

CC(C)(C)CBC1CC1, C8H17B

26
C8H17B
C -0.7499 1.6252 2.3841
C -0.6012 1.2492 0.9113
C -1.9843 1.2206 0.2650
C 0.2672 2.2950 0.2155
C 0.0595 -0.1313 0.8012
B 0.3325 -0.7398 -0.6161
C 1.0416 -2.0832 -0.7937
C 0.6022 -2.9558 -1.9738
C 1.9079 -2.2688 -2.0426
H 0.2232 1.6570 2.8769
H -1.3697 0.8962 2.9087
H -1.2163 2.6061 2.4923
H -1.9217 0.9588 -0.7913
H -2.6267 0.4899 0.7600
H -2.4647 2.1974 0.3424
H 1.2600 2.3355 0.6678
H 0.3854 2.0663 -0.8441
H -0.1805 3.2866 0.2984
H -0.5465 -0.8694 1.3477
H 1.0136 -0.1248 1.3469
H -0.0115 -0.1846 -1.6229
H 1.3827 -2.6410 0.0693
H -0.2048 -2.5837 -2.5861
H 0.5935 -4.0204 -1.7990
H 2.8015 -2.8595 -1.9144
H 2.0072 -1.4215 -2.7036

Frequencies (harmonic, cm-1): 17, 44, 103, 122, 228, 258, 260, 283, 285, 310, 335, 364, 388, 440, 476, 562, 754, 794, 806, 861, 873, 918, 927, 946, 950, 951, 958, 991, 1040, 1044, 1054, 1083, 1112, 1137, 1146, 1149, 1213, 1217, 1240, 1287, 1309, 1328, 1397, 1400, 1412, 1416, 1431, 1477, 1487, 1491, 1494, 1510, 1512, 1512, 1523, 2559, 2970, 3004, 3018, 3021, 3026, 3093, 3093, 3098, 3098, 3104, 3109, 3149, 3150, 3156, 3235, 3248
Zero-point energy: 6.370 eV
Entropy at 298.15 K (vibrations below 60 cm^-1 counted as 60): 431.8 J/(mol K)
Rotational constants (GHz): 3.513, 0.662, 0.656